# Conformers, computed (isolated molecules, atoms numbered as in the SMILES, hydrogens last, ±0.1 kcal/mol)

## CC[C@@H]1N[C@@H]1[Si](C)(C)C

conformer: shape, relative energy (kcal/mol)
- 1: C1-C2-C3-N4 153°; N4-C5-Si6-C7 -46°, 0.00
- 2: C1-C2-C3-N4 -79°; N4-C5-Si6-C7 -6°, 0.11
- 3: C1-C2-C3-N4 -76°; N4-C5-Si6-C7 -8°, 0.80
- 4: C1-C2-C3-N4 171°; N4-C5-Si6-C7 -132°, 0.87

## CC[C@@H]1N[C@H]1[Si](C)(C)C

- 1: C1-C2-C3-N4 -81°; N4-C5-Si6-C7 32°, 0.00
- 2: C1-C2-C3-N4 155°; N4-C5-Si6-C7 152°, 0.05
- 3: C1-C2-C3-N4 -79°; N4-C5-Si6-C7 167°, 0.46
- 4: C1-C2-C3-N4 43°; N4-C5-Si6-C7 28°, 0.93
- 5: C1-C2-C3-N4 47°; N4-C5-Si6-C7 166°, 1.65

## C[C@@](O)(C1CCCCC1)[C@@H]1CC[C@H](CCO)C[C@H]1C(F)(F)F

- 1: C1-C2-O3-H26 179°; C1-C2-C4-C5 -46°; C1-C2-C10-C11 70°; C12-C13-C14-C15 171°; C13-C14-C15-O16 -174°; C2 on C4 equatorial; C2 on C10 axial; C14 on C13 equatorial; C19 on C18 axial, 0.00
- 2: C1-C2-O3-H26 62°; C1-C2-C4-C5 -48°; C1-C2-C10-C11 73°; C12-C13-C14-C15 65°; C13-C14-C15-O16 177°; C2 on C4 equatorial; C2 on C10 axial; C14 on C13 equatorial; C19 on C18 axial, 0.01
- 3: C1-C2-O3-H26 51°; C1-C2-C4-C5 37°; C1-C2-C10-C11 -68°; C12-C13-C14-C15 -42°; C13-C14-C15-O16 -60°; C2 on C4 equatorial; C2 on C10 axial; C14 on C13 equatorial; C19 on C18 axial, 0.89
- 4: C1-C2-O3-H26 169°; C1-C2-C4-C5 71°; C1-C2-C10-C11 96°; C12-C13-C14-C15 -47°; C13-C14-C15-O16 -61°; C2 on C4 equatorial; C2 on C10 axial; C14 on C13 equatorial; C19 on C18 axial, 1.96
- 5: C1-C2-O3-H26 170°; C1-C2-C4-C5 71°; C1-C2-C10-C11 95°; C12-C13-C14-C15 -59°; C13-C14-C15-O16 -179°; C2 on C4 equatorial; C2 on C10 axial; C14 on C13 equatorial; C19 on C18 axial, 2.34

## O=C=C/C=C/c1ccc(F)cc1

- 1: C2-C3-C4-C5 -180°; C4-C5-C6-C7 -8°, 0.00
- 2: C2-C3-C4-C5 -17°; C4-C5-C6-C7 -19°, 1.54